# Enthalpies of homolysis (calculated, gas phase, 298.15 K, ±0.5 kcal/mol)

## CC(=O)c1cccc(C)c1

bond,radicals formed,enthalpy of homolysis (kcal/mol)
C-C,[CH3] + Cc1cccc([C]=O)c1,84.8
C-C,C[C]=O + Cc1c[c]ccc1,97.8
C-C,CC(=O)c1c[c]ccc1 + [CH3],103.4
C-H,[CH2]C(=O)c1cccc(C)c1 + [H],96.8
C-H,CC(=O)c1[c]ccc(C)c1 + [H],112.1
C-H,CC(=O)c1c[c]cc(C)c1 + [H],112.7
C-H,CC(=O)c1cc[c]c(C)c1 + [H],112.7
C-H,[CH2]c1cccc(C(C)=O)c1 + [H],89.9
C-H,CC(=O)c1[c]c(C)ccc1 + [H],111.8

## CC(=O)c1cccc(C2CC2)c1

bond,radicals formed,enthalpy of homolysis (kcal/mol)
C-C,[CH3] + O=[C]c1cccc(C2CC2)c1,84.9
C-C,C[C]=O + [c]1cccc(C2CC2)c1,98.1
C-C,CC(=O)c1c[c]ccc1 + [CH]1CC1,113.0
C-H,[CH2]C(=O)c1cccc(C2CC2)c1 + [H],96.6
C-H,CC(=O)c1[c]ccc(C2CC2)c1 + [H],112.3
C-H,CC(=O)c1c[c]cc(C2CC2)c1 + [H],112.7
C-H,CC(=O)c1cc[c]c(C2CC2)c1 + [H],112.4
C-H,CC(=O)c1cccc([C]2CC2)c1 + [H],98.0
C-H,CC(=O)c1cccc(C2[CH]C2)c1 + [H],108.3
C-H,CC(=O)c1[c]c(C2CC2)ccc1 + [H],112.2

## CC(=O)c1cccc(C=O)c1

bond,radicals formed,enthalpy of homolysis (kcal/mol)
C-C,[CH3] + O=[C]c1cccc(C=O)c1,85.7
C-C,C[C]=O + O=Cc1c[c]ccc1,97.8
C-C,CC(=O)c1c[c]ccc1 + [CH]=O,98.9
C-H,[CH2]C(=O)c1cccc(C=O)c1 + [H],96.6
C-H,CC(=O)c1[c]ccc(C=O)c1 + [H],112.2
C-H,CC(=O)c1c[c]cc(C=O)c1 + [H],113.1
C-H,CC(=O)c1cc[c]c(C=O)c1 + [H],113.5
C-H,CC(=O)c1cccc([C]=O)c1 + [H],91.2
C-H,CC(=O)c1[c]c(C=O)ccc1 + [H],112.9

## CC(=O)c1cccc(CC(=O)O)c1

bond,radicals formed,enthalpy of homolysis (kcal/mol)
C-C,[CH3] + O=[C]c1cccc(CC(=O)O)c1,85.2
C-C,C[C]=O + O=C(O)Cc1c[c]ccc1,97.9
C-C,CC(=O)c1c[c]ccc1 + [CH2]C(=O)O,98.1
C-C,[CH2]c1cccc(C(C)=O)c1 + O=[C]O,79.7
C-O,CC(=O)c1cccc(C[C]=O)c1 + [OH],108.9
C-H,[CH2]C(=O)c1cccc(CC(=O)O)c1 + [H],96.5
C-H,CC(=O)c1[c]ccc(CC(=O)O)c1 + [H],112.0
C-H,CC(=O)c1c[c]cc(CC(=O)O)c1 + [H],112.8
C-H,CC(=O)c1cc[c]c(CC(=O)O)c1 + [H],112.8
C-H,CC(=O)c1cccc([CH]C(=O)O)c1 + [H],83.7
O-H,CC(=O)c1cccc(CC([O])=O)c1 + [H],109.3
C-H,CC(=O)c1[c]c(CC(=O)O)ccc1 + [H],112.1

## CC(=O)c1cccc(CCl)c1

bond,radicals formed,enthalpy of homolysis (kcal/mol)
C-C,[CH3] + O=[C]c1cccc(CCl)c1,85.2
C-C,C[C]=O + ClCc1c[c]ccc1,97.8
C-C,CC(=O)c1c[c]ccc1 + [CH2]Cl,100.6
C-Cl,[CH2]c1cccc(C(C)=O)c1 + [Cl],71.5
C-H,[CH2]C(=O)c1cccc(CCl)c1 + [H],96.6
C-H,CC(=O)c1[c]ccc(CCl)c1 + [H],112.1
C-H,CC(=O)c1c[c]cc(CCl)c1 + [H],113.0
C-H,CC(=O)c1cc[c]c(CCl)c1 + [H],113.3
C-H,CC(=O)c1cccc([CH]Cl)c1 + [H],86.3
C-H,CC(=O)c1[c]c(CCl)ccc1 + [H],112.3

## CC(=O)c1cccc(Cl)c1

bond,radicals formed,enthalpy of homolysis (kcal/mol)
C-C,[CH3] + O=[C]c1cccc(Cl)c1,85.4
C-C,C[C]=O + Clc1c[c]ccc1,97.5
C-Cl,CC(=O)c1c[c]ccc1 + [Cl],96.5
C-H,[CH2]C(=O)c1cccc(Cl)c1 + [H],96.7
C-H,CC(=O)c1[c]ccc(Cl)c1 + [H],112.7
C-H,CC(=O)c1c[c]cc(Cl)c1 + [H],112.9
C-H,CC(=O)c1cc[c]c(Cl)c1 + [H],114.6
C-H,CC(=O)c1[c]c(Cl)ccc1 + [H],113.6

## CC(=O)c1cccc(N(C)C)c1

bond,radicals formed,enthalpy of homolysis (kcal/mol)
C-C,[CH3] + CN(C)c1cccc([C]=O)c1,84.9
C-C,C[C]=O + CN(C)c1c[c]ccc1,98.1
C-N,CC(=O)c1c[c]ccc1 + C[N]C,95.2
C-N,C[N]c1cccc(C(C)=O)c1 + [CH3],70.5
C-H,[CH2]C(=O)c1cccc(N(C)C)c1 + [H],96.5
C-H,CC(=O)c1[c]ccc(N(C)C)c1 + [H],113.0
C-H,CC(=O)c1c[c]cc(N(C)C)c1 + [H],112.4
C-H,CC(=O)c1cc[c]c(N(C)C)c1 + [H],111.3
C-H,[CH2]N(C)c1cccc(C(C)=O)c1 + [H],90.6
C-H,CC(=O)c1[c]c(N(C)C)ccc1 + [H],111.0

## CC(=O)c1cccc(N)c1

bond,radicals formed,enthalpy of homolysis (kcal/mol)
C-C,[CH3] + Nc1cccc([C]=O)c1,84.9
C-C,C[C]=O + Nc1c[c]ccc1,98.1
C-N,CC(=O)c1c[c]ccc1 + [NH2],104.6
C-H,[CH2]C(=O)c1cccc(N)c1 + [H],96.6
C-H,CC(=O)c1[c]ccc(N)c1 + [H],112.9
C-H,CC(=O)c1c[c]cc(N)c1 + [H],112.7
C-H,CC(=O)c1cc[c]c(N)c1 + [H],113.3
N-H,CC(=O)c1cccc([NH])c1 + [H],91.6
C-H,CC(=O)c1[c]c(N)ccc1 + [H],112.9